Computed isomers (gas phase, 298.15 K, from a machine-learned potential, ±0.2 kcal/mol)

**C6H8O**

| isomer | enthalpy above the lowest of these (kcal/mol) |
| --- | --- |
| C#C/C=C/COC | 0.0 |
| C#C/C=C\COC | 0.3 |

**C5H11NO**

| isomer | enthalpy above the lowest of these (kcal/mol) |
| --- | --- |
| CCC(=O)N(C)C | 0.0 |
| OC[C@H]1CCNC1 | 13.4 |
| CC(C)[C@H]1O[C@@H]1N | 23.6 |
| C=CCOCCN | 33.4 |

**C15H26BFO5S**

| isomer | enthalpy above the lowest of these (kcal/mol) |
| --- | --- |
| CO[C@]1(F)C[C@H](S)[C@@H]1B(O)OCO[C@H]1CCC[C@@H]2OCC[C@@H]2C1 | 0.0 |
| CO[C@]1(F)C[C@H](S)[C@H]1B(O)OCO[C@@H]1CCC[C@@H]2OCC[C@@H]2C1 | 1.3 |
| CO[C@]1(F)C[C@@H](S)[C@H]1B(O)OCO[C@H]1CCC[C@@H]2OCC[C@@H]2C1 | 1.6 |
| CO[C@]1(F)C[C@H](S)[C@@H]1B(O)OCO[C@H]1CCC[C@H]2OCC[C@@H]2C1 | 1.7 |

**C9H13NO**

| isomer | enthalpy above the lowest of these (kcal/mol) |
| --- | --- |
| CC(C)C/C=C/C(=O)CC#N | 0.0 |
| CC(C)C/C=C\C(=O)CC#N | 2.5 |

**C11H16N2**

| isomer | enthalpy above the lowest of these (kcal/mol) |
| --- | --- |
| NCC/C=C/c1cccc(CN)c1 | 0.0 |
| NCC/C=C\c1cccc(CN)c1 | 0.9 |

**C5H7NO3S**

| isomer | enthalpy above the lowest of these (kcal/mol) |
| --- | --- |
| CS[C@H]1C(=O)NC(=O)[C@@H]1O | 0.0 |
| CS[C@H]1C(=O)NC(=O)[C@H]1O | 0.2 |

**C6H8O3S2**

| isomer | enthalpy above the lowest of these (kcal/mol) |
| --- | --- |
| C=C/C=C(\S)C(=O)S(C)(=O)=O | 0.0 |
| C=C/C=C(/S)C(=O)S(C)(=O)=O | 6.0 |

**C8H13ClN2O**

| isomer | enthalpy above the lowest of these (kcal/mol) |
| --- | --- |
| C=C[C@H](N/C=C/CCl)NC(C)=O | 0.0 |
| C=C[C@H](N/C=C\CCl)NC(C)=O | 1.4 |